Calculated vibrations of CC(C)CC=C=C[S@@](C)=O, C8H14OS (gas phase, harmonic)

Vibrational wavenumbers, cm⁻¹: 21, 34, 46, 90, 138, 187, 226, 230, 253, 268, 287, 342, 349, 372, 414, 426, 480, 576, 687, 723, 776, 833, 879, 896, 933, 948, 951, 969, 978, 1007, 1101, 1123, 1143, 1157, 1202, 1226, 1258, 1305, 1328, 1370, 1375, 1407, 1419, 1424, 1453, 1470, 1484, 1495, 1501, 1511, 1517, 2012, 3017, 3025, 3028, 3032, 3042, 3080, 3098, 3103, 3113, 3119, 3144, 3151, 3155, 3156
Zero-point energy: 532 kJ/mol
Entropy at 298.15 K (vibrations below 60 cm^-1 counted as 60): 467.2 J/(mol K)
Rotational constants (GHz): 2.385, 0.462, 0.426